Computed heats of reaction (gas phase, 298.15 K, ±0.03 eV)

reaction: type | ΔH (eV) | ΔG (eV)
CC(Cl)C1CCCC([N+](=O)[O-])O1 = C=CC1CCCC([N+](=O)[O-])O1 + hydrogen chloride, Cl: reverse of the addition of hydrogen chloride to the C=C bond | 0.694 | 0.234
O=[N+]([O-])C1CCCC(CCBr)O1 = C=CC1CCCC([N+](=O)[O-])O1 + hydrogen bromide, Br: reverse of the addition of hydrogen bromide to the C=C bond | 0.813 | 0.335
C=CC1CC(Cl)CC([N+](=O)[O-])O1 + hydrogen chloride, Cl = C=CC1CCCC([N+](=O)[O-])O1 + chlorine, ClCl: reverse of the chlorination of a saturated carbon | 1.265 | 1.236
CC(O)C1CCCC([N+](=O)[O-])O1 = C=CC1CCCC([N+](=O)[O-])O1 + water, O: reverse of the addition of water to the C=C bond | 0.552 | 0.067
O=[N+]([O-])C1CCCC(C2CC=CCC2)O1 = C=CC1CCCC([N+](=O)[O-])O1 + 1,3-butadiene, C=CC=C: reverse of the Diels-Alder reaction with 1,3-butadiene | 1.684 | 1.048
C=CC1CCC(Cl)C([N+](=O)[O-])O1 + hydrogen chloride, Cl = C=CC1CCCC([N+](=O)[O-])O1 + chlorine, ClCl: reverse of the chlorination of a saturated carbon | 1.141 | 1.128
CCC1CCCC([N+](=O)[O-])O1 = C=CC1CCCC([N+](=O)[O-])O1 + hydrogen, [H][H]: reverse of the hydrogenation of the C=C bond | 1.395 | 1.023
CC(Br)C1CCCC([N+](=O)[O-])O1 = C=CC1CCCC([N+](=O)[O-])O1 + hydrogen bromide, Br: reverse of the addition of hydrogen bromide to the C=C bond | 0.867 | 0.391
CCC1CCCCO1 = C=CC1CCCCO1 + hydrogen, [H][H]: reverse of the hydrogenation of the C=C bond | 1.369 | 0.998
CC(O)C1CCCCO1 = C=CC1CCCCO1 + water, O: reverse of the addition of water to the C=C bond | 0.654 | 0.159
BrCC(Br)C1CCCCO1 = C=CC1CCCCO1 + bromine, BrBr: reverse of the addition of bromine to the C=C bond | 1.266 | 0.774
OCCC1CCCCO1 = C=CC1CCCCO1 + water, O: reverse of the addition of water to the C=C bond | 0.511 | 0.016
C=CC1CCC(Cl)CO1 + hydrogen chloride, Cl = C=CC1CCCCO1 + chlorine, ClCl: reverse of the chlorination of a saturated carbon | 1.365 | 1.344
C1=CCC(C2CCCCO2)CC1 = C=CC1CCCCO1 + 1,3-butadiene, C=CC=C: reverse of the Diels-Alder reaction with 1,3-butadiene | 1.753 | 1.117
C=CC1CC(Cl)CCO1 + hydrogen chloride, Cl = C=CC1CCCCO1 + chlorine, ClCl: reverse of the chlorination of a saturated carbon | 1.371 | 1.351
BrCCC1CCCCO1 = C=CC1CCCCO1 + hydrogen bromide, Br: reverse of the addition of hydrogen bromide to the C=C bond | 0.835 | 0.371
CC(=O)C1(Cl)CCCC(C(F)(F)F)O1 + hydrogen chloride, Cl = CC(=O)C1CCCC(C(F)(F)F)O1 + chlorine, ClCl: reverse of the chlorination of a saturated carbon | 1.433 | 1.399
CC(=O)C1CCC(Cl)C(C(F)(F)F)O1 + hydrogen chloride, Cl = CC(=O)C1CCCC(C(F)(F)F)O1 + chlorine, ClCl: reverse of the chlorination of a saturated carbon | 1.162 | 1.134
CC(O)(C#N)C1CCCC(C(F)(F)F)O1 = CC(=O)C1CCCC(C(F)(F)F)O1 + hydrogen cyanide, C#N: reverse of the addition of hydrogen cyanide to the carbonyl group | 0.563 | 0.046
CC(=O)C1CCCC(C)O1 + fluoroform, FC(F)F = CC(=O)C1CCCC(C(F)(F)F)O1 + methane, C: reverse of the exchange of groups with methane | -0.211 | -0.132
CC1CCCC(C(F)(F)F)O1 + acetaldehyde, CC=O = CC(=O)C1CCCC(C(F)(F)F)O1 + methane, C: reverse of the exchange of groups with methane | -0.290 | -0.199
CC(=NO)C1CCCC(C(F)(F)F)O1 + water, O = CC(=O)C1CCCC(C(F)(F)F)O1 + hydroxylamine, NO: reverse of the oxime formation | 0.478 | 0.393
CC(O)(O)C1CCCC(C(F)(F)F)O1 = CC(=O)C1CCCC(C(F)(F)F)O1 + water, O: reverse of the hydration of the carbonyl group | 0.304 | -0.220
COC(C)(O)C1CCCC(C(F)(F)F)O1 = CC(=O)C1CCCC(C(F)(F)F)O1 + methanol, CO: reverse of the addition of methanol to the carbonyl group | 0.446 | -0.144